Isomers of C13H16S, computed (isolated molecules, 298.15 K, ±0.2 kcal/mol)

| isomer | relative enthalpy (kcal/mol) |
| --- | --- |
| CSC/C=C\c1cccc(C2CC2)c1 | 1.9 |
| CSC/C=C/c1cccc(C2CC2)c1 | 0.0 |